## Calculated electron affinities of radicals (gas phase, 298.15 K, ±2 kJ/mol)

radical: anion, electron affinity (kJ/mol)
- CC1([NH])COSC1: CC1([NH-])COSC1, 141
- O=Cc1ccccc1[S]: O=Cc1ccccc1[S-], 277
- C=C(C)COCB([O])O: C=C(C)COCB([O-])O, 310